Bonds broken and formed (calculated, gas phase, 298.15 K, bond dissociation enthalpies in kcal/mol, from a machine-learned potential, ±0.5 kcal/mol):

N#CCNC(=O)C(N)C=O + Br -> NC(C=O)C(=O)NCBr + C#N: ΔH 6.7 kcal/mol
  broken: C-C in N#CCNC(=O)C(N)C=O 109.5, Br-H in Br 87.2
  formed: C-Br in NC(C=O)C(=O)NCBr 63.7, C-H in C#N 126.3